**Computed hydrolysis of the C(=O)-O bond with O by substituent (isolated molecules, 298.15 K, machine-learned potential, ±4 kJ/mol)**

{"substituent": "methylthio", "molecule": "CSC(N)C(=O)OCNC(C)=O", "product": "CC(=O)NCO + CSC(N)C(=O)O", "reaction_enthalpy_kj_per_mol": 0}
{"substituent": "mercapto", "molecule": "CC(=O)NCOC(=O)C(N)S", "product": "CC(=O)NCO + NC(S)C(=O)O", "reaction_enthalpy_kj_per_mol": 4}
{"substituent": "H", "molecule": "CC(=O)NCOC(=O)CN", "product": "CC(=O)NCO + NCC(=O)O", "reaction_enthalpy_kj_per_mol": 6}
{"substituent": "cyclopropyl", "molecule": "CC(=O)NCOC(=O)C(N)C1CC1", "product": "CC(=O)NCO + NC(C(=O)O)C1CC1", "reaction_enthalpy_kj_per_mol": 11}
{"substituent": "vinyl", "molecule": "C=CC(N)C(=O)OCNC(C)=O", "product": "C=CC(N)C(=O)O + CC(=O)NCO", "reaction_enthalpy_kj_per_mol": 12}
{"substituent": "fluoro", "molecule": "CC(=O)NCOC(=O)C(N)F", "product": "CC(=O)NCO + NC(F)C(=O)O", "reaction_enthalpy_kj_per_mol": 13}
{"substituent": "ethynyl", "molecule": "C#CC(N)C(=O)OCNC(C)=O", "product": "C#CC(N)C(=O)O + CC(=O)NCO", "reaction_enthalpy_kj_per_mol": 13}
{"substituent": "cyano", "molecule": "CC(=O)NCOC(=O)C(N)C#N", "product": "CC(=O)NCO + N#CC(N)C(=O)O", "reaction_enthalpy_kj_per_mol": 13}
{"substituent": "trifluoromethyl", "molecule": "CC(=O)NCOC(=O)C(N)C(F)(F)F", "product": "CC(=O)NCO + NC(C(=O)O)C(F)(F)F", "reaction_enthalpy_kj_per_mol": 13}
{"substituent": "methoxy", "molecule": "COC(N)C(=O)OCNC(C)=O", "product": "CC(=O)NCO + COC(N)C(=O)O", "reaction_enthalpy_kj_per_mol": 14}
{"substituent": "bromo", "molecule": "CC(=O)NCOC(=O)C(N)Br", "product": "CC(=O)NCO + NC(Br)C(=O)O", "reaction_enthalpy_kj_per_mol": 14}
{"substituent": "phenyl", "molecule": "CC(=O)NCOC(=O)C(N)c1ccccc1", "product": "CC(=O)NCO + NC(C(=O)O)c1ccccc1", "reaction_enthalpy_kj_per_mol": 15}